**Computed proton affinities (gas phase, 298.15 K, ±0.6 kcal/mol)**

COC(=O)CC(C)(C)C(C)=O

ion formed: atom; proton affinity (kcal/mol)
COC(=[OH+])CC(C)(C)C(C)=O: O; 216.9

CCC(=O)OC(=O)CCF

CCC(=O)OC(=[OH+])CCF: O; 199.3
CCC(=[OH+])OC(=O)CCF: O; 198.9

CCCNC(=O)C(CSC)[N+](=O)[O-]

CCCNC(=[OH+])C(CSC)[N+](=O)[O-]: O; 211.5
CCCNC(=O)C(C[SH+]C)[N+](=O)[O-]: S; 206.2

CCCOC(=O)c1cccc(S)c1

CCCOC(=[OH+])c1cccc(S)c1: O; 204.3
CCCOC(=O)c1cccc([SH2+])c1: S; 188.3
CCC[OH+]C(=O)c1cccc(S)c1: O; 184.1

CP(C)C1(C=Nc2ncco2)NCC1NC(=O)NC1CCCCC1

C[PH+](C)C1(C=Nc2ncco2)NCC1NC(=O)NC1CCCCC1: P; 240.5
CP(C)C1(C=Nc2ncco2)[NH2+]CC1NC(=O)NC1CCCCC1: N; 240.3
CP(C)C1(C=Nc2ncco2)NCC1NC(=[OH+])NC1CCCCC1: O; 233.5
CP(C)C1(C=Nc2[nH+]cco2)NCC1NC(=O)NC1CCCCC1: N; 230.7